**Geometry, computed (isolated molecules, Å, at the energy minimum)**

CC(=O)N[C@@H]1CC[C@@H]2CCCO[C@@]21S(=O)(=O)N[C@@H]1CCCC[C@H]1S, C16H28N2O4S2

52
CC(=O)N[C@@H]1CC[C@@H]2CCCO[C@@]21S(=O)(=O)N[C@@H]1CCCC[C@H]1S C16H28N2O4S2
C -0.621 -0.859 -3.693
C 0.418 -0.433 -2.688
O 0.871 0.706 -2.680
N 0.829 -1.394 -1.829
C 1.852 -1.171 -0.837
C 2.890 -2.314 -0.776
C 2.676 -2.999 0.569
C 2.270 -1.849 1.493
C 1.686 -2.274 2.836
C 0.304 -2.890 2.661
C -0.581 -1.937 1.887
O -0.013 -1.605 0.607
C 1.283 -1.057 0.615
S 1.248 0.702 1.095
O 0.719 0.791 2.425
O 2.553 1.202 0.795
N 0.191 1.423 0.117
C -1.248 1.422 0.427
C -2.056 1.268 -0.856
C -1.923 2.479 -1.776
C -2.305 3.764 -1.044
C -1.489 3.933 0.233
C -1.598 2.725 1.161
S -3.197 2.599 2.023
H -1.364 -0.071 -3.782
H -0.136 -0.972 -4.661
H -1.107 -1.796 -3.430
H 0.293 -2.241 -1.774
H 2.334 -0.237 -1.111
H 2.784 -2.981 -1.630
H 3.890 -1.883 -0.817
H 1.868 -3.729 0.503
H 3.563 -3.515 0.932
H 3.144 -1.213 1.652
H 1.610 -1.403 3.487
H 2.367 -2.982 3.312
H 0.363 -3.844 2.135
H -0.153 -3.083 3.632
H -1.542 -2.384 1.643
H -0.746 -1.025 2.461
H 0.480 1.431 -0.859
H -1.464 0.588 1.091
H -1.750 0.349 -1.357
H -3.103 1.136 -0.574
H -2.556 2.342 -2.655
H -0.898 2.557 -2.146
H -3.373 3.747 -0.806
H -2.149 4.626 -1.693
H -0.434 4.044 -0.033
H -1.788 4.832 0.770
H -0.897 2.830 1.990
H -3.996 2.645 0.952

Rotational constants (GHz): 0.316, 0.181, 0.144

CC(=O)N[C@@H]1CC[C@@H]2CCCO[C@]21S(=O)(=O)N[C@@H]1CCCC[C@H]1S, C16H28N2O4S2

52
CC(=O)N[C@@H]1CC[C@@H]2CCCO[C@]21S(=O)(=O)N[C@@H]1CCCC[C@H]1S C16H28N2O4S2
C 0.384 2.353 -3.789
C 1.199 1.444 -2.903
O 2.300 1.759 -2.492
N 0.617 0.242 -2.611
C 1.354 -0.825 -1.981
C 1.353 -2.131 -2.815
C 1.264 -3.296 -1.806
C 1.602 -2.633 -0.480
C 1.404 -3.363 0.836
C 1.480 -2.342 1.991
C 2.064 -1.012 1.540
O 1.325 -0.399 0.469
C 0.923 -1.264 -0.562
S -0.911 -1.314 -0.457
O -1.279 -2.086 0.687
O -1.399 -1.676 -1.757
N -1.418 0.214 -0.235
C -1.161 1.105 0.905
C -1.457 0.437 2.242
C -1.281 1.416 3.396
C -2.188 2.626 3.226
C -1.914 3.306 1.890
C -2.063 2.333 0.725
S -1.651 3.165 -0.857
H 0.862 2.393 -4.767
H -0.646 2.023 -3.906
H 0.397 3.353 -3.365
H -0.239 -0.008 -3.078
H 2.366 -0.438 -1.852
H 0.503 -2.138 -3.492
H 2.260 -2.182 -3.415
H 0.255 -3.706 -1.781
H 1.953 -4.107 -2.037
H 2.664 -2.360 -0.537
H 2.184 -4.119 0.933
H 0.443 -3.872 0.853
H 2.097 -2.717 2.809
H 0.482 -2.171 2.387
H 2.030 -0.281 2.345
H 3.108 -1.123 1.236
H -1.382 0.716 -1.115
H -0.118 1.435 0.896
H -2.480 0.053 2.223
H -0.804 -0.421 2.369
H -1.490 0.908 4.338
H -0.239 1.748 3.438
H -3.232 2.303 3.265
H -2.044 3.338 4.039
H -0.897 3.706 1.880
H -2.585 4.150 1.733
H -3.093 1.983 0.645
H -2.904 3.474 -1.206

Rotational constants (GHz): 0.280, 0.202, 0.146

c1ccc2c(c1)CCC[C@@H]2CC[C@@H]1CCCC[C@@H]2CNCC[C@H]12, C22H33N

56
c1ccc2c(c1)CCC[C@@H]2CC[C@@H]1CCCC[C@@H]2CNCC[C@H]12 C22H33N
C 0.516 -3.997 -1.211
C -0.353 -4.060 -0.127
C -1.374 -3.129 -0.010
C -1.552 -2.109 -0.951
C -0.702 -2.076 -2.065
C 0.326 -3.015 -2.173
C -0.891 -1.058 -3.161
C -2.331 -0.572 -3.217
C -2.707 -0.028 -1.848
C -2.698 -1.119 -0.776
C -2.801 -0.512 0.639
C -1.848 0.642 0.968
C -0.354 0.353 0.778
C 0.141 -0.602 1.858
C 1.540 -1.160 1.630
C 2.641 -0.145 1.915
C 2.956 0.849 0.797
C 1.821 1.523 -0.006
C 2.279 2.939 -0.399
N 2.307 3.883 0.712
C 1.040 3.938 1.434
C 0.495 2.572 1.857
C 0.430 1.665 0.630
H 1.317 -4.714 -1.316
H -0.238 -4.833 0.621
H -2.051 -3.198 0.832
H 0.979 -2.975 -3.036
H -0.581 -1.494 -4.111
H -0.236 -0.198 -2.981
H -2.991 -1.400 -3.491
H -2.442 0.200 -3.979
H -3.690 0.447 -1.861
H -1.985 0.751 -1.592
H -3.613 -1.708 -0.913
H -2.694 -1.303 1.381
H -3.821 -0.135 0.757
H -2.124 1.510 0.365
H -2.028 0.935 2.007
H -0.232 -0.163 -0.180
H -0.559 -1.437 1.918
H 0.105 -0.101 2.832
H 1.680 -2.019 2.291
H 1.622 -1.545 0.608
H 3.571 -0.673 2.140
H 2.377 0.391 2.830
H 3.588 1.627 1.236
H 3.592 0.346 0.065
H 1.680 0.951 -0.930
H 1.596 3.341 -1.153
H 3.274 2.908 -0.846
H 3.048 3.634 1.355
H 0.309 4.415 0.774
H 1.168 4.591 2.297
H -0.497 2.698 2.298
H 1.139 2.141 2.627
H -0.143 2.232 -0.119

Rotational constants (GHz): 0.402, 0.190, 0.172